**Proton affinities (computed, isolated molecules, 298.15 K, from a machine-learned potential, ±0.02 eV)**

O=CCC(=O)NCS

ion formed: atom; proton affinity (eV)
O=CCC(=[OH+])NCS: O; 9.117

CCc1cnccc1F

CCc1c[nH+]ccc1F: N; 9.671

C=CC1CCN(F)C1

C=CC1CC[NH+](F)C1: N; 9.060

BrCNCC1CC1

BrC[NH2+]CC1CC1: N; 9.240

ClCc1nccnn1

ClCc1nccn[nH+]1: N; 9.179
ClCc1ncc[nH+]n1: N; 8.880
ClCc1nncc[nH+]1: N; 8.762

CC(=O)NCOC(C)=O

CC(=O)OCNC(C)=[OH+]: O; 9.379

NC(=O)CNC[N+](=O)[O-]

NC(=[OH+])CNC[N+](=O)[O-]: O; 9.229
NC(=O)C[NH2+]C[N+](=O)[O-]: N; 9.021

C=COCC=CC=O

C=COCC=CC=[OH+]: O; 8.783

CCOC(=O)CS

CCOC(=[OH+])CS: O; 8.773
CC[OH+]C(=O)CS: O; 7.936

CN(C)CS(C)=O

C[NH+](C)CS(C)=O: N; 9.824